Calculated enthalpies of homolysis (gas phase, 298.15 K, some bonds left out, from a machine-learned potential, ±2 kJ/mol)

CC(=O)NC(NC(=O)c1ccccc1)[N+](=O)[O-]:

bond	radicals formed	enthalpy of homolysis (kJ/mol)
C-N	CC(=O)N[CH]NC(=O)c1ccccc1 + O=[N+][O-]	213
C-N	CC([NH])=O + O=C(N[CH][N+](=O)[O-])c1ccccc1	358
C-H	CC(=O)N[C](NC(=O)c1ccccc1)[N+](=O)[O-] + hydrogen atom ([H])	373
C-C	methyl radical ([CH3]) + O=[C]NC(NC(=O)c1ccccc1)[N+](=O)[O-]	383
C-N	CC(=O)NC([NH])[N+](=O)[O-] + O=[C]c1ccccc1	405
C-N	acetyl radical (C[C]=O) + [NH]C(NC(=O)c1ccccc1)[N+](=O)[O-]	407
C-H	[CH2]C(=O)NC(NC(=O)c1ccccc1)[N+](=O)[O-] + hydrogen atom ([H])	413
C-C	CC(=O)NC(N[C]=O)[N+](=O)[O-] + phenyl radical ([c]1ccccc1)	439
N-H	CC(=O)NC([N]C(=O)c1ccccc1)[N+](=O)[O-] + hydrogen atom ([H])	458
C-H	CC(=O)NC(NC(=O)c1[c]cccc1)[N+](=O)[O-] + hydrogen atom ([H])	465
N-H	CC(=O)[N]C(NC(=O)c1ccccc1)[N+](=O)[O-] + hydrogen atom ([H])	471
C-H	CC(=O)NC(NC(=O)c1cc[c]cc1)[N+](=O)[O-] + hydrogen atom ([H])	473
C-H	CC(=O)NC(NC(=O)c1c[c]ccc1)[N+](=O)[O-] + hydrogen atom ([H])	474

NCCC(=O)OC(=O)CCF:

bond	radicals formed	enthalpy of homolysis (kJ/mol)
C-C	[CH2]N + [CH2]C(=O)OC(=O)CCF	332
C-N	amino radical ([NH2]) + [CH2]CC(=O)OC(=O)CCF	364
C-C	[CH2]C(=O)OC(=O)CCN + [CH2]F	369
C-C	NCCC(=O)O[C]=O + [CH2]CF	375
C-O	NCCC([O])=O + O=[C]CCF	380
C-O	NCC[C]=O + [O]C(=O)CCF	381
C-C	[CH2]CN + O=[C]OC(=O)CCF	386
C-H	N[CH]CC(=O)OC(=O)CCF + hydrogen atom ([H])	387
C-H	NC[CH]C(=O)OC(=O)CCF + hydrogen atom ([H])	396
C-H	NCCC(=O)OC(=O)[CH]CF + hydrogen atom ([H])	399
C-H	NCCC(=O)OC(=O)C[CH]F + hydrogen atom ([H])	420
N-H	[NH]CCC(=O)OC(=O)CCF + hydrogen atom ([H])	422
C-F	[CH2]CC(=O)OC(=O)CCN + fluorine atom ([F])	473

CC(C)(CC(F)(F)F)C(N)=O:

bond	radicals formed	enthalpy of homolysis (kJ/mol)
C-C	methyl radical ([CH3]) + C[C](CC(F)(F)F)C(N)=O	338
C-C	C[C](C)CC(F)(F)F + N[C]=O	343
C-C	C[C](C)C(N)=O + [CH2]C(F)(F)F	345
C-N	CC(C)([C]=O)CC(F)(F)F + amino radical ([NH2])	413
C-C	[CH2]C(C)(C)C(N)=O + F[C](F)F	416
C-H	[CH2]C(C)(CC(F)(F)F)C(N)=O + hydrogen atom ([H])	425
C-H	CC(C)([CH]C(F)(F)F)C(N)=O + hydrogen atom ([H])	425
N-H	CC(C)(CC(F)(F)F)C([NH])=O + hydrogen atom ([H])	468
C-F	CC(C)(C[C](F)F)C(N)=O + fluorine atom ([F])	532

C=C(C)C1NC1c1ccc(C#N)cc1:

bond	radicals formed	enthalpy of homolysis (kJ/mol)
C-H	[CH2]C(=C)C1NC1c1ccc(C#N)cc1 + hydrogen atom ([H])	371
C-H	C=C(C)C1N[C]1c1ccc(C#N)cc1 + hydrogen atom ([H])	395
C-H	C=C(C)[C]1NC1c1ccc(C#N)cc1 + hydrogen atom ([H])	398
N-H	C=C(C)C1[N]C1c1ccc(C#N)cc1 + hydrogen atom ([H])	402
C-C	C=[C]C1NC1c1ccc(C#N)cc1 + methyl radical ([CH3])	416
C-C	C=[C]C + N#Cc1ccc(C2[CH]N2)cc1	444
C-C	C=C(C)C1[CH]N1 + N#Cc1cc[c]cc1	468
C-H	[CH]=C(C)C1NC1c1ccc(C#N)cc1 + hydrogen atom ([H])	471
C-H	C=C(C)C1NC1c1[c]cc(C#N)cc1 + hydrogen atom ([H])	473
C-H	C=C(C)C1NC1c1c[c]c(C#N)cc1 + hydrogen atom ([H])	479
C-C	C=C(C)C1NC1c1cc[c]cc1 + [C]#N	567

CC(=O)CC(=O)C=CC[N+](=O)[O-]:

bond	radicals formed	enthalpy of homolysis (kJ/mol)
C-N	[CH2]C=CC(=O)CC(C)=O + O=[N+][O-]	175
C-C	acetyl radical (C[C]=O) + [CH2]C(=O)C=CC[N+](=O)[O-]	321
C-C	[CH2]C(C)=O + O=[C]C=CC[N+](=O)[O-]	329
C-H	CC(=O)CC(=O)C=C[CH][N+](=O)[O-] + hydrogen atom ([H])	348
C-C	methyl radical ([CH3]) + O=[C]CC(=O)C=CC[N+](=O)[O-]	361
C-H	CC(=O)[CH]C(=O)C=CC[N+](=O)[O-] + hydrogen atom ([H])	387
C-H	[CH2]C(=O)CC(=O)C=CC[N+](=O)[O-] + hydrogen atom ([H])	402
C-C	CC(=O)C[C]=O + [CH]=CC[N+](=O)[O-]	406
C-C	[CH]=CC(=O)CC(C)=O + [CH2][N+](=O)[O-]	418
C-H	CC(=O)CC(=O)C=[C]C[N+](=O)[O-] + hydrogen atom ([H])	464
C-H	CC(=O)CC(=O)[C]=CC[N+](=O)[O-] + hydrogen atom ([H])	465

CC(C)C1CCCC1N:

bond	radicals formed	enthalpy of homolysis (kJ/mol)
C-N	CC(C)C1[CH]CCC1 + amino radical ([NH2])	351
C-C	isopropyl radical (C[CH]C) + NC1[CH]CCC1	355
C-C	methyl radical ([CH3]) + C[CH]C1CCCC1N	368
C-H	CC(C)C1CCC[C]1N + hydrogen atom ([H])	379
C-H	CC(C)[C]1CCCC1N + hydrogen atom ([H])	399
C-H	CC(C)C1C[CH]CC1N + hydrogen atom ([H])	405
C-H	C[C](C)C1CCCC1N + hydrogen atom ([H])	406
C-H	CC(C)C1[CH]CCC1N + hydrogen atom ([H])	406
C-H	CC(C)C1CC[CH]C1N + hydrogen atom ([H])	408
N-H	CC(C)C1CCCC1[NH] + hydrogen atom ([H])	416
C-H	[CH2]C(C)C1CCCC1N + hydrogen atom ([H])	427